Geometry, computed (gas phase, Å, at the energy minimum):

**N#Cc1ccc(COCBr)cc1, C9H8BrNO**

20
N#Cc1ccc(COCBr)cc1 C9H8BrNO
N -4.710 -0.810 -1.181
C -3.610 -0.732 -0.828
C -2.247 -0.630 -0.389
C -1.959 -0.051 0.849
C -0.642 0.049 1.267
C 0.396 -0.422 0.462
C 1.822 -0.280 0.914
O 2.241 1.085 0.991
C 2.138 1.785 -0.182
Br 3.390 1.145 -1.578
C 0.098 -0.993 -0.772
C -1.219 -1.103 -1.202
H -2.765 0.311 1.470
H -0.413 0.502 2.222
H 2.489 -0.823 0.243
H 1.951 -0.660 1.924
H 2.426 2.810 0.007
H 1.162 1.707 -0.653
H 0.902 -1.345 -1.405
H -1.452 -1.544 -2.160

Rotational constants (GHz): 1.631, 0.282, 0.258

**N#Cc1ccc(COCC(=O)O)cc1, C10H9NO3**

23
N#Cc1ccc(COCC(=O)O)cc1 C10H9NO3
N 1.159 -5.318 0.384
C 0.788 -4.243 0.165
C 0.328 -2.911 -0.106
C 1.016 -2.110 -1.016
C 0.567 -0.819 -1.267
C -0.566 -0.323 -0.628
C -1.065 1.070 -0.917
O -1.400 1.783 0.265
C -0.301 2.078 1.075
C 0.575 3.181 0.517
O 0.449 3.722 -0.546
O 1.553 3.480 1.394
C -1.248 -1.134 0.281
C -0.807 -2.421 0.546
H 1.896 -2.494 -1.510
H 1.105 -0.192 -1.965
H -1.992 1.025 -1.487
H -0.333 1.625 -1.506
H -0.683 2.410 2.039
H 0.333 1.204 1.257
H 2.081 4.181 0.991
H -2.121 -0.745 0.785
H -1.333 -3.050 1.249

Rotational constants (GHz): 1.653, 0.300, 0.289

**N#Cc1ccc(COCC(F)(F)F)cc1, C10H8F3NO**

23
N#Cc1ccc(COCC(F)(F)F)cc1 C10H8F3NO
N -1.892 4.782 -1.772
C -1.323 3.809 -1.503
C -0.619 2.604 -1.173
C -0.251 1.716 -2.183
C 0.426 0.549 -1.855
C 0.750 0.265 -0.532
C 1.524 -0.982 -0.181
O 1.086 -1.578 1.026
C -0.176 -2.170 0.898
C -0.580 -2.696 2.253
F -0.675 -1.720 3.156
F -1.777 -3.286 2.161
F 0.283 -3.597 2.719
C 0.376 1.157 0.473
C -0.308 2.321 0.160
H -0.501 1.940 -3.210
H 0.703 -0.145 -2.638
H 2.572 -0.738 -0.015
H 1.468 -1.701 -1.004
H -0.159 -3.012 0.200
H -0.941 -1.456 0.581
H 0.615 0.927 1.502
H -0.601 3.013 0.935

Rotational constants (GHz): 1.362, 0.248, 0.230

**N#Cc1ccc(COCCCO)cc1, C11H13NO2**

27
N#Cc1ccc(COCCCO)cc1 C11H13NO2
N -5.206 2.058 -1.261
C -4.075 1.896 -1.073
C -2.674 1.699 -0.838
C -2.038 0.555 -1.326
C -0.684 0.367 -1.092
C 0.046 1.311 -0.370
C 1.528 1.123 -0.146
O 1.894 -0.226 0.050
C 1.471 -0.734 1.313
C 1.746 -2.221 1.353
C 0.987 -2.985 0.279
O 1.507 -2.768 -1.021
C -0.598 2.445 0.117
C -1.951 2.648 -0.116
H -2.606 -0.176 -1.883
H -0.194 -0.523 -1.465
H 1.853 1.730 0.705
H 2.079 1.455 -1.026
H 0.399 -0.550 1.443
H 2.007 -0.206 2.108
H 2.816 -2.405 1.241
H 1.446 -2.590 2.336
H 1.054 -4.056 0.462
H -0.074 -2.708 0.321
H 1.756 -1.839 -1.063
H -0.039 3.175 0.687
H -2.452 3.527 0.264

Rotational constants (GHz): 1.360, 0.333, 0.294